# Calculated tautomers (gas phase, 298.15 K, from a machine-learned potential, ±2 kJ/mol)

| tautomer A | tautomer B | ΔH (A to B) (kJ/mol) | ΔG (A to B) (kJ/mol) | B at equilibrium (%) |
| --- | --- | --- | --- | --- |
| CC=C1C=CC(C(=O)O)S1 | CCc1ccc(C(=O)O)s1 | -75.8 | -73.3 | >99 |
| CC=c1ccc(=C(O)O)s1 | CCc1ccc(C(=O)O)s1 | -146.0 | -139.6 | >99 |
| CC=C1C=CC(C=O)S1 | CCc1ccc(C=O)s1 | -75.1 | -71.6 | >99 |
| CC=c1ccc(=CO)s1 | CCc1ccc(C=O)s1 | -77.2 | -74.5 | >99 |
| CN(C)c1ccc(C(=N)O)s1 | CN(C)c1ccc(C(N)=O)s1 | -48.5 | -49.7 | >99 |
| CN(C)C1=CCC(=S)S1 | CN(C)c1ccc(S)s1 | -31.1 | -32.8 | >99 |
| COC(=O)C1C=CC(=C(C)C)S1 | COC(=O)c1ccc(C(C)C)s1 | -72.7 | -69.5 | >99 |
| COC(O)=c1ccc(=C(C)C)s1 | COC(=O)c1ccc(C(C)C)s1 | -150.8 | -145.0 | >99 |
| COC(O)=c1ccc(=C2CC2)s1 | COC(=O)c1ccc(C2CC2)s1 | -199.9 | -195.9 | >99 |
| COC(=O)C1C=CC(=C2CC2)S1 | COC(=O)c1ccc(C2CC2)s1 | -121.0 | -119.0 | >99 |